Calculated conformers of C1CC[C@]23CCSCC[C@H]2CC[C@@H]3C1 (gas phase, atoms numbered as in the SMILES, hydrogens last, machine-learned potential, ±0.4 kJ/mol):

conformer: shape | energy above the lowest (kJ/mol)
- 1: C5 on C4 axial; C10 on C4 equatorial; C12 on C13 axial | 0.00
- 2: C5 on C4 equatorial; C10 on C4 axial; C12 on C13 equatorial | 3.57
- 3: differs in other angles | 10.72
- 4: differs in other angles | 11.80
- 5: differs in other angles | 25.01